Isomers, computed (isolated molecules, 298.15 K, ±0.3 kcal/mol)

C10H17F2NO4S:

isomer,relative enthalpy (kcal/mol)
CO[C@H]1[C@@H](C(=O)OCCO)SCN[C@@]1(C)C(F)F,2.8
CO[C@H]1[C@@H](C(=O)OCCO)SCN[C@]1(C)C(F)F,2.5
CO[C@H]1[C@H](C(=O)OCCO)SCN[C@@]1(C)C(F)F,0.9
CO[C@H]1[C@H](C(=O)OCCO)SCN[C@]1(C)C(F)F,0.0

C9H15NOS:

isomer,relative enthalpy (kcal/mol)
C=CC/C=C/N[C@H](C=C)[S@@](C)=O,0.6
C=CC/C=C\N[C@H](C=C)[S@](C)=O,0.3
C=CC/C=C\N[C@H](C=C)[S@@](C)=O,0.3
C=CC/C=C/N[C@H](C=C)[S@](C)=O,0.0

C13H24N2Si:

isomer,relative enthalpy (kcal/mol)
C[Si](C)(C)[C@]12CCN[C@@H]1CC[C@H](C#N)CC2,4.8
C[Si](C)(C)[C@]12CCN[C@@H]1CC[C@@H](C#N)CC2,4.3
C[Si](C)(C)[C@]12CCN[C@H]1CC[C@H](C#N)CC2,3.0
C[Si](C)(C)[C@]12CCN[C@H]1CC[C@@H](C#N)CC2,0.0

C10H13N5O:

isomer,relative enthalpy (kcal/mol)
CC(C)c1cc2[nH]nc(/C=N/O)c2nc1N,0.4
CC(C)c1cc2[nH]nc(/C=N\O)c2nc1N,0.0

C7H5F2NO:

isomer,relative enthalpy (kcal/mol)
C=C/C=C(\C(=O)C#N)C(F)F,3.3
C=C/C=C(/C(=O)C#N)C(F)F,0.0

C11H15N3O3S:

isomer,relative enthalpy (kcal/mol)
O=S(=O)(Nc1cnccn1)[C@]12CCC[C@@H]1CCO2,14.5
O=S(=O)(Nc1cnccn1)[C@]12CCC[C@H]1CCO2,0.0